Calculated bonds broken and formed (gas phase, 298.15 K, bond dissociation enthalpies in kJ/mol, machine-learned potential, ±3 kJ/mol):

O=C(NC(CO)C1CC1)c1ccccc1 + hydrogen peroxide, OO -> OCO + O=C(NC(O)C1CC1)c1ccccc1: ΔH -257.5 kJ/mol
  broken: C-C in O=C(NC(CO)C1CC1)c1ccccc1 341.5, O-O in hydrogen peroxide, OO 209.5
  formed: C-O in OCO 412.8, C-O in O=C(NC(O)C1CC1)c1ccccc1 395.7